Enthalpies of isomers, computed (gas phase, 298.15 K)

**C8H13N3O (±0.5 kcal/mol)**

isomer,enthalpy above the lowest of these (kcal/mol)
CC(C)(C)c1c[nH]c(C(N)=O)n1,0.0
C[C@@H]1CC[C@H](C#N)N[C@H]1C(N)=O,17.4
CC(=O)Nc1cc(C(C)C)n[nH]1,22.1
CCOc1ccnc(N(C)C)n1,29.6
CC(=O)Nc1ccc(N(C)C)[nH]1,30.8
CN(C)C/C(=N/O)c1cc[nH]c1,77.9

**C10H15NO2 (±0.6 kcal/mol)**

isomer,enthalpy above the lowest of these (kcal/mol)
NC(=O)[C@@H]1C[C@@H](C2CC2)CCC1=O,0.0
CCCC(=O)N(C)Cc1ccco1,11.1
COc1ccc([C@@H](N)CO)c(C)c1,11.7
CCOc1cc(N(C)C)ccc1O,17.8
COCC[C@@H](CO)c1ccncc1,18.7
C#CCC/C(=N\CCC(C)=O)OC,52.7

**C11H19ClN2O5S (±0.3 kcal/mol)**

isomer,enthalpy above the lowest of these (kcal/mol)
NS(=O)(=O)CN([C@@H]1[C@@H](C(=O)O)C[C@@H]1Cl)[C@H]1CC[C@H]1CO,0.0
NS(=O)(=O)CN([C@@H]1[C@@H](C(=O)O)C[C@@H]1Cl)[C@@H]1CC[C@@H]1CO,3.8
NS(=O)(=O)CN([C@@H]1[C@@H](C(=O)O)C[C@@H]1Cl)[C@@H]1CC[C@H]1CO,4.7
NS(=O)(=O)CN([C@@H]1[C@@H](C(=O)O)C[C@@H]1Cl)[C@H]1CC[C@@H]1CO,5.7

**C18H29FS (±0.3 kcal/mol)**

isomer,enthalpy above the lowest of these (kcal/mol)
C=C[C@@H]1CCCCS[C@@H](/C(F)=C/C2CCCCC2)[C@H]1C,0.0
C=C[C@@H]1CCCCS[C@@H](/C(F)=C/C2CCCCC2)[C@@H]1C,0.4
C=C[C@@H]1CCCCS[C@@H](/C(F)=C\C2CCCCC2)[C@@H]1C,0.7
C=C[C@@H]1CCCCS[C@H](/C(F)=C/C2CCCCC2)[C@@H]1C,4.9

**C7H15N3O2 (±0.5 kcal/mol)**

isomer,enthalpy above the lowest of these (kcal/mol)
CC(=O)NCN(C)C(=O)CCN,0.0
CC[C@@H]1N[C@H](N)OC[C@@H]1C(N)=O,3.0
CC(=O)NCNC(=O)CN(C)C,3.3
CN(C)[C@@H]1CCC[C@@H]([N+](=O)[O-])N1,82.5
CC(C)N1CCN([N+](=O)[O-])CC1,96.5

**C9H12BrNO5 (±0.3 kcal/mol)**

isomer,enthalpy above the lowest of these (kcal/mol)
CC(=O)NCOC(=O)[C@@H]1[C@@H](C=O)[C@]1(Br)CO,0.0
CC(=O)NCOC(=O)[C@@H]1[C@@H](C=O)[C@@]1(Br)CO,0.6
CC(=O)NCOC(=O)[C@@H]1[C@H](C=O)[C@]1(Br)CO,0.9
CC(=O)NCOC(=O)[C@@H]1[C@H](C=O)[C@@]1(Br)CO,2.3

**C18H26OS (±0.9 kcal/mol)**

isomer,enthalpy above the lowest of these (kcal/mol)
c1ccc(C[C@@H]2CCSC2)c(CC[C@H]2CCCCO2)c1,0.0
CC(C)(C)c1ccccc1C[C@@]12COCC[C@@H]1CCS2,9.7

**C12H10ClNO2 (±0.3 kcal/mol)**

isomer,enthalpy above the lowest of these (kcal/mol)
N#Cc1ccc([C@@H]2COC(=O)[C@@H]2CCl)cc1,0.0
N#Cc1ccc([C@@H]2COC(=O)[C@H]2CCl)cc1,0.2